Geometry (computed, isolated molecules, Å, at the energy minimum)

47
C17H27N3
C 0.75 -1.75 0.44
H 2.49 -2.32 -0.75
C -0.67 -2.31 0.61
C -1.84 1.11 2.10
H 1.41 0.19 2.31
C 0.75 -0.19 0.28
N -2.98 1.00 2.80
C -0.50 -0.24 -2.07
H -2.60 0.06 -2.47
H 0.42 -0.18 -2.65
H -0.62 -3.39 0.77
C 0.21 1.87 -0.93
C -0.80 -0.29 3.61
H 2.89 0.30 0.41
H -0.22 2.52 -0.17
H 1.09 -1.95 2.60
H 2.08 2.52 0.02
H 0.48 2.08 -3.06
C -1.64 0.47 -2.81
H -2.28 2.28 -1.80
C -0.30 0.41 -0.70
H -1.89 1.79 1.26
C -1.62 1.99 -2.62
H 2.35 -0.22 -1.18
H -1.17 -1.87 1.48
C 0.60 0.53 1.66
N -3.02 0.23 3.87
N -1.94 -0.39 4.30
H 1.71 -3.27 1.63
C 1.41 -2.47 -0.76
H 1.23 -3.54 -0.66
C 1.75 1.80 -0.73
C 1.58 -2.19 1.66
C -0.20 2.44 -2.29
H -1.57 0.23 -3.87
H 0.04 -0.81 4.05
H -1.29 -2.13 -0.26
H 2.57 -1.74 1.66
H -0.12 3.52 -2.27
C 2.07 0.36 -0.30
H 2.27 2.06 -1.65
H 0.78 1.59 1.49
H -0.75 -1.29 -1.98
H -2.00 2.49 -3.51
H 1.04 -2.15 -1.72
C -0.68 0.42 2.43
H -1.28 0.42 -0.22
SMILES: CC(C)(C)[C@@]1(Cc2cnnnc2)CC[C@H]2CCCC[C@H]21